Calculated proton affinities (isolated molecules, 298.15 K, from a machine-learned potential, ±3 kJ/mol)

CCOc1ncc2c(Br)cc(C)c(CO)c2n1

ion formed: atom | proton affinity (kJ/mol)
- CCOc1ncc2c(Br)cc(C)c(CO)c2[nH+]1: N | 968
- CCOc1nc2c(CO)c(C)cc(Br)c2c[nH+]1: N | 938
- CC[OH+]c1ncc2c(Br)cc(C)c(CO)c2n1: O | 801

CCOc1ncc2cc(CC(=O)c3cccs3)cc(Cl)c2n1

- CCOc1ncc2cc(CC(=O)c3cccs3)cc(Cl)c2[nH+]1: N | 963
- CCOc1nc2c(Cl)cc(CC(=O)c3cccs3)cc2c[nH+]1: N | 944
- CCOc1ncc2cc(CC(=[OH+])c3cccs3)cc(Cl)c2n1: O | 859
- CC[OH+]c1ncc2cc(CC(=O)c3cccs3)cc(Cl)c2n1: O | 813

CCOc1nccc(F)c1O

- CCOc1[nH+]ccc(F)c1O: N | 915
- CC[OH+]c1nccc(F)c1O: O | 788
- CCOc1nccc(F)c1[OH2+]: O | 734